**Isomers (computed, isolated molecules, 298.15 K, machine-learned potential, ±3 kJ/mol)**

C10H9NO3:

isomer: enthalpy above the lowest of these (kJ/mol)
CC(=O)Oc1ccc2cc(N)oc2c1: 13
NC(=O)c1cc2ccc(CO)cc2o1: 2
CC(=O)Nc1cc2ccc(O)cc2o1: 0

C11H15NO3:

CC(C)COCc1ccc([N+](=O)[O-])cc1: 357
COCOC(=O)NCCc1ccccc1: 61
NC(=O)C[C@@H](O)[C@@H](O)Cc1ccccc1: 0